Conformers (computed, gas phase, atoms numbered as in the SMILES, hydrogens last, from a machine-learned potential, ±0.1 kcal/mol):

CO[C@@H](COC(=O)c1ccnnn1)B(O)OP(C)C

| conformer | shape | relative energy (kcal/mol) |
| --- | --- | --- |
| 1 | C1-O2-C3-C4 92°; O2-C3-C4-O5 -67°; C3-C4-O5-C6 178°; C4-O5-C6-O7 2°; O5-C6-C8-C9 -174°; hydrogen bond O15-H···O2 2.08 Å | 0.00 |
| 2 | C1-O2-C3-C4 79°; O2-C3-C4-O5 58°; C3-C4-O5-C6 107°; C4-O5-C6-O7 -5°; O5-C6-C8-C9 171°; hydrogen bond O15-H···O7 1.89 Å | 4.05 |
| 3 | C1-O2-C3-C4 73°; O2-C3-C4-O5 66°; C3-C4-O5-C6 -97°; C4-O5-C6-O7 -9°; O5-C6-C8-C9 -5° | 4.52 |
| 4 | C1-O2-C3-C4 165°; O2-C3-C4-O5 -178°; C3-C4-O5-C6 -95°; C4-O5-C6-O7 -11°; O5-C6-C8-C9 156° | 5.71 |
| 5 | C1-O2-C3-C4 153°; O2-C3-C4-O5 68°; C3-C4-O5-C6 94°; C4-O5-C6-O7 -1°; O5-C6-C8-C9 167° | 6.94 |

CCOc1nnc([N+](=O)[O-])c(O[C@@H]2CCCNCC2)n1

| conformer | shape | relative energy (kcal/mol) |
| --- | --- | --- |
| 1 | C1-C2-O3-C4 180°; C2-O3-C4-N5 0°; N6-C7-N8-O9 -56°; C7-C11-O12-C13 176°; C11-O12-C13-C14 -77° | 0.00 |
| 2 | C1-C2-O3-C4 80°; C2-O3-C4-N5 1°; N6-C7-N8-O9 -118°; C7-C11-O12-C13 179°; C11-O12-C13-C14 -157° | 0.19 |
| 3 | C1-C2-O3-C4 -179°; C2-O3-C4-N5 0°; N6-C7-N8-O9 -61°; C7-C11-O12-C13 -179°; C11-O12-C13-C14 -158° | 0.27 |
| 4 | C1-C2-O3-C4 180°; C2-O3-C4-N5 0°; N6-C7-N8-O9 67°; C7-C11-O12-C13 178°; C11-O12-C13-C14 -82° | 0.48 |
| 5 | C1-C2-O3-C4 -179°; C2-O3-C4-N5 -1°; N6-C7-N8-O9 57°; C7-C11-O12-C13 -177°; C11-O12-C13-C14 -157° | 0.88 |

CC(C)(C)[C@@H]1C[C@@H]2SCC[C@@H](CN)C[C@H]2N1

| conformer | shape | relative energy (kcal/mol) |
| --- | --- | --- |
| 1 | C1-C2-C5-C6 65°; C10-C11-C12-N13 -62°; C11-C12-N13-H37 -69° | 0.00 |
| 2 | C1-C2-C5-C6 -174°; C10-C11-C12-N13 -167°; C11-C12-N13-H37 69° | 0.20 |
| 3 | C1-C2-C5-C6 -175°; C10-C11-C12-N13 -57°; C11-C12-N13-H37 74° | 0.93 |
| 4 | C1-C2-C5-C6 -175°; C10-C11-C12-N13 -64°; C11-C12-N13-H37 -68° | 0.97 |
| 5 | C1-C2-C5-C6 66°; C10-C11-C12-N13 71°; C11-C12-N13-H37 -59° | 1.03 |

CC(C)(C)[C@@H]1C[C@H]2SCC[C@@H](CN)C[C@@H]2N1

| conformer | shape | relative energy (kcal/mol) |
| --- | --- | --- |
| 1 | C1-C2-C5-C6 -54°; C10-C11-C12-N13 -176°; C11-C12-N13-H37 170° | 0.00 |
| 2 | C1-C2-C5-C6 67°; C10-C11-C12-N13 -67°; C11-C12-N13-H37 -57° | 0.30 |
| 3 | C1-C2-C5-C6 -54°; C10-C11-C12-N13 -177°; C11-C12-N13-H37 -62° | 0.31 |
| 4 | C1-C2-C5-C6 67°; C10-C11-C12-N13 -69°; C11-C12-N13-H37 -171° | 0.44 |
| 5 | C1-C2-C5-C6 -178°; C10-C11-C12-N13 -51°; C11-C12-N13-H37 -65° | 0.72 |

C/N=C(/Cc1ccc([N+](=O)[O-])cc1)OC

| conformer | shape | relative energy (kcal/mol) |
| --- | --- | --- |
| 1 | N2-C3-C4-C5 103°; C3-C4-C5-C6 -41°; C7-C8-N9-O10 1°; N2-C3-O14-C15 173° | 0.00 |
| 2 | N2-C3-C4-C5 0°; C3-C4-C5-C6 89°; C7-C8-N9-O10 0°; N2-C3-O14-C15 -180° | 1.38 |
| 3 | N2-C3-C4-C5 -1°; C3-C4-C5-C6 92°; C7-C8-N9-O10 179°; N2-C3-O14-C15 168° | 1.44 |

COCNC(=O)NCC(C)(C)C

| conformer | shape | relative energy (kcal/mol) |
| --- | --- | --- |
| 1 | C1-O2-C3-N4 65°; O2-C3-N4-C5 74°; C3-N4-C5-O6 158°; N4-C5-N7-C8 -174°; C5-N7-C8-C9 97°; hydrogen bond N7-H···O2 2.14 Å | 0.00 |
| 2 | C1-O2-C3-N4 -70°; O2-C3-N4-C5 94°; C3-N4-C5-O6 13°; N4-C5-N7-C8 -173°; C5-N7-C8-C9 -105° | 0.87 |
| 3 | C1-O2-C3-N4 71°; O2-C3-N4-C5 -94°; C3-N4-C5-O6 -12°; N4-C5-N7-C8 171°; C5-N7-C8-C9 -96° | 0.91 |
| 4 | C1-O2-C3-N4 -176°; O2-C3-N4-C5 77°; C3-N4-C5-O6 159°; N4-C5-N7-C8 -177°; C5-N7-C8-C9 -109°; hydrogen bond N7-H···O2 2.17 Å | 2.09 |